**Isomers of C6H7F3O2 (computed, gas phase, 298.15 K, ±0.009 eV)**

isomer: relative enthalpy (eV)
- C=C/C=C(/O)COC(F)(F)F: 0.073
- C=C/C=C(\O)COC(F)(F)F: 0.000